**Computed bond dissociation enthalpy by substituent (isolated molecules, 298.15 K, from a machine-learned potential, ±2 kJ/mol)**

substituent: molecule | product | bond dissociation enthalpy (kJ/mol)
H: S=CCc1ccc(Cl)cc1 | S=C[CH]c1ccc(Cl)cc1 + [H] | 307.5
ethynyl: C#CC(=S)Cc1ccc(Cl)cc1 | C#CC(=S)[CH]c1ccc(Cl)cc1 + [H] | 319.3
dimethylphosphino: CP(C)C(=S)Cc1ccc(Cl)cc1 | CP(C)C(=S)[CH]c1ccc(Cl)cc1 + [H] | 327.9
carboxy: O=C(O)C(=S)Cc1ccc(Cl)cc1 | O=C(O)C(=S)[CH]c1ccc(Cl)cc1 + [H] | 331.2
fluoromethyl: FCC(=S)Cc1ccc(Cl)cc1 | FCC(=S)[CH]c1ccc(Cl)cc1 + [H] | 331.3
4-methoxyphenyl: COc1ccc(C(=S)Cc2ccc(Cl)cc2)cc1 | COc1ccc(C(=S)[CH]c2ccc(Cl)cc2)cc1 + [H] | 331.3
formyl: O=CC(=S)Cc1ccc(Cl)cc1 | O=CC(=S)[CH]c1ccc(Cl)cc1 + [H] | 332.0
cyclobutyl: S=C(Cc1ccc(Cl)cc1)C1CCC1 | S=C([CH]c1ccc(Cl)cc1)C1CCC1 + [H] | 333.6
methoxy: COC(=S)Cc1ccc(Cl)cc1 | COC(=S)[CH]c1ccc(Cl)cc1 + [H] | 341.2
amino: NC(=S)Cc1ccc(Cl)cc1 | NC(=S)[CH]c1ccc(Cl)cc1 + [H] | 352.6

tert-butyl: Cc1cc(C(C)(C)C)no1 | Cc1[c]c(C(C)(C)C)no1 + [H] | 500.8
dimethylamino: Cc1cc(N(C)C)no1 | Cc1[c]c(N(C)C)no1 + [H] | 502.9
cyclopropyl: Cc1cc(C2CC2)no1 | Cc1[c]c(C2CC2)no1 + [H] | 503.3
phenyl: Cc1cc(-c2ccccc2)no1 | Cc1[c]c(-c2ccccc2)no1 + [H] | 504.5
isopropyl: Cc1cc(C(C)C)no1 | Cc1[c]c(C(C)C)no1 + [H] | 504.8
ethyl: CCc1cc(C)on1 | CCc1[c]c(C)on1 + [H] | 505.3
methyl: Cc1cc(C)on1 | Cc1[c]c(C)on1 + [H] | 505.6
vinyl: C=Cc1cc(C)on1 | C=Cc1[c]c(C)on1 + [H] | 505.8
amino: Cc1cc(N)no1 | Cc1[c]c(N)no1 + [H] | 506.3
aminomethyl: Cc1cc(CN)no1 | Cc1[c]c(CN)no1 + [H] | 506.6
H: Cc1ccno1 | Cc1[c]cno1 + [H] | 507.5
benzyl: Cc1cc(Cc2ccccc2)no1 | Cc1[c]c(Cc2ccccc2)no1 + [H] | 507.6
hydroxymethyl: Cc1cc(CO)no1 | Cc1[c]c(CO)no1 + [H] | 507.8
acetoxy: CC(=O)Oc1cc(C)on1 | CC(=O)Oc1[c]c(C)on1 + [H] | 508.4
methylthio: CSc1cc(C)on1 | CSc1[c]c(C)on1 + [H] | 508.9
mercapto: Cc1cc(S)no1 | Cc1[c]c(S)no1 + [H] | 509.3
ethynyl: C#Cc1cc(C)on1 | C#Cc1[c]c(C)on1 + [H] | 510.5
methoxy: COc1cc(C)on1 | COc1[c]c(C)on1 + [H] | 510.9
acetamido: CC(=O)Nc1cc(C)on1 | CC(=O)Nc1[c]c(C)on1 + [H] | 510.9
hydroxy: Cc1cc(O)no1 | Cc1[c]c(O)no1 + [H] | 511.4
bromo: Cc1cc(Br)no1 | Cc1[c]c(Br)no1 + [H] | 512.3
chloro: Cc1cc(Cl)no1 | Cc1[c]c(Cl)no1 + [H] | 512.6
fluoro: Cc1cc(F)no1 | Cc1[c]c(F)no1 + [H] | 513.3
methoxycarbonyl: COC(=O)c1cc(C)on1 | COC(=O)c1[c]c(C)on1 + [H] | 513.4
trifluoromethyl: Cc1cc(C(F)(F)F)no1 | Cc1[c]c(C(F)(F)F)no1 + [H] | 513.4
acetyl: CC(=O)c1cc(C)on1 | CC(=O)c1[c]c(C)on1 + [H] | 513.5
formyl: Cc1cc(C=O)no1 | Cc1[c]c(C=O)no1 + [H] | 513.5
cyano: Cc1cc(C#N)no1 | Cc1[c]c(C#N)no1 + [H] | 513.8
carbamoyl: Cc1cc(C(N)=O)no1 | Cc1[c]c(C(N)=O)no1 + [H] | 514.7
carboxy: Cc1cc(C(=O)O)no1 | Cc1[c]c(C(=O)O)no1 + [H] | 515.8
methylsulfonyl: Cc1cc(S(C)(=O)=O)no1 | Cc1[c]c(S(C)(=O)=O)no1 + [H] | 516.0
nitro: Cc1cc([N+](=O)[O-])no1 | Cc1[c]c([N+](=O)[O-])no1 + [H] | 517.2